**Conformers of CC(=O)Oc1ncccc1CCl, computed (gas phase, atoms numbered as in the SMILES, hydrogens last, ±0.004 eV)**

conformer	shape	relative energy (eV)
1	C1-C2-O4-C5 -177°; C2-O4-C5-N6 101°; C9-C10-C11-Cl12 106°	0.000
2	C1-C2-O4-C5 16°; C2-O4-C5-N6 58°; C9-C10-C11-Cl12 -100°	0.082
3	C1-C2-O4-C5 24°; C2-O4-C5-N6 42°; C9-C10-C11-Cl12 89°	0.152